Calculated isomers (isolated molecules, 298.15 K)

C17H16N2O5 (±0.3 kcal/mol)

isomer: relative enthalpy (kcal/mol)
COC(=O)c1cn(/C=C/c2cc([N+](=O)[O-])ccc2O)c2c1CCC2: 0.0
COC(=O)c1cn(/C=C\c2cc([N+](=O)[O-])ccc2O)c2c1CCC2: 1.3

C10H10F3NO (±0.2 kcal/mol)

NC/C(O)=C\c1ccc(C(F)(F)F)cc1: 2.5
NC/C(O)=C/c1ccc(C(F)(F)F)cc1: 0.0

C6H9NO (±0.18 kcal/mol)

C/C(=C/CC#N)CO: 1.1
C/C(=C\CC#N)CO: 0.0

C14H16N2OS2 (±0.8 kcal/mol)

O=C([C@H]1CCCS1)[C@H]1N[C@@H]2c3cnccc3C[C@@H]2S1: 0.0
Cc1cccnc1[C@H](C(=O)c1sncc1S)C(C)C: 2.0

C13H11BN4O2 (±0.3 kcal/mol)

OB(O)c1cccc(/N=C\c2cccc3nn[nH]c23)c1: 7.1
OB(O)c1cccc(/N=C/c2cccc3nn[nH]c23)c1: 0.0

C12H24NOP (±0.2 kcal/mol)

CP(C)[C@]1(N)CC[C@]2(C)CCCC[C@@H]2O1: 0.0
CP(C)[C@]1(N)CC[C@@]2(C)CCCC[C@H]2O1: 3.2
CP(C)[C@]1(N)CC[C@@]2(C)CCCC[C@@H]2O1: 0.5
CP(C)[C@]1(N)CC[C@]2(C)CCCC[C@H]2O1: 0.4

C5H10O3Si (±0.4 kcal/mol)

O=C(C[C@H]1CO1)OC[SiH3]: 12.1
O=C(/C=C/CO)OC[SiH3]: 0.0

C14H24N2O3 (±0.3 kcal/mol)

CO[C@H](C(=O)CC(C)(C)C)[C@H](C)Oc1nc[nH]c1C: 0.0
CO[C@H](C(=O)CC(C)(C)C)[C@@H](C)Oc1nc[nH]c1C: 0.3